Bonds broken and formed (computed, isolated molecules, 298.15 K, bond dissociation enthalpies in kcal/mol, from a machine-learned potential, ±0.5 kcal/mol)

COCCSC(C)=O + hydrogen fluoride (F) → COCF + CSC(C)=O: ΔH 5.8 kcal/mol
  broken: C-C in COCCSC(C)=O 81.0, F-H in hydrogen fluoride (F) 136.3
  formed: C-F in COCF 115.9, C-H in CSC(C)=O 95.6